Calculated conformers (gas phase, atoms numbered as in the SMILES, hydrogens last, machine-learned potential, ±0.4 kJ/mol):

CC(=O)O[C@H](CC(C)C)C(C)C:

conformer,shape,ΔE (kJ/mol)
1,C1-C2-O4-C5 179°; C2-O4-C5-C6 -119°; O4-C5-C6-C7 64°; C5-C6-C7-C8 61°; O4-C5-C10-C11 -64°,0.00
2,C1-C2-O4-C5 180°; C2-O4-C5-C6 -85°; O4-C5-C6-C7 -177°; C5-C6-C7-C8 -58°; O4-C5-C10-C11 -61°,1.27
3,C1-C2-O4-C5 178°; C2-O4-C5-C6 -81°; O4-C5-C6-C7 -72°; C5-C6-C7-C8 -174°; O4-C5-C10-C11 180°,4.29
4,C1-C2-O4-C5 179°; C2-O4-C5-C6 -146°; O4-C5-C6-C7 86°; C5-C6-C7-C8 70°; O4-C5-C10-C11 67°,6.37
5,C1-C2-O4-C5 -179°; C2-O4-C5-C6 -122°; O4-C5-C6-C7 69°; C5-C6-C7-C8 152°; O4-C5-C10-C11 -62°,7.75

CC(=O)O[C@H](CC(C)C)c1ccccc1:

conformer,shape,ΔE (kJ/mol)
1,C1-C2-O4-C5 -177°; C2-O4-C5-C6 -157°; O4-C5-C6-C7 -179°; C5-C6-C7-C8 177°; O4-C5-C10-C11 -121°,0.00
2,C1-C2-O4-C5 -177°; C2-O4-C5-C6 -156°; O4-C5-C6-C7 59°; C5-C6-C7-C8 -179°; O4-C5-C10-C11 52°,0.05
3,C1-C2-O4-C5 -178°; C2-O4-C5-C6 -154°; O4-C5-C6-C7 79°; C5-C6-C7-C8 -61°; O4-C5-C10-C11 60°,6.06
4,C1-C2-O4-C5 178°; C2-O4-C5-C6 -80°; O4-C5-C6-C7 -68°; C5-C6-C7-C8 -170°; O4-C5-C10-C11 23°,6.12
5,C1-C2-O4-C5 -176°; C2-O4-C5-C6 -154°; O4-C5-C6-C7 168°; C5-C6-C7-C8 74°; O4-C5-C10-C11 63°,6.38

CC(=O)O[C@H](CC(F)(F)F)C(=O)O:

conformer,shape,ΔE (kJ/mol)
1,C1-C2-O4-C5 -176°; C2-O4-C5-C6 -171°; O4-C5-C6-C7 74°; C5-C6-C7-F8 -65°; O4-C5-C11-O12 14°,0.00
2,C1-C2-O4-C5 -178°; C2-O4-C5-C6 70°; O4-C5-C6-C7 60°; C5-C6-C7-F8 172°; O4-C5-C11-O12 153°,1.91
3,C1-C2-O4-C5 169°; C2-O4-C5-C6 -153°; O4-C5-C6-C7 74°; C5-C6-C7-F8 176°; O4-C5-C11-O12 116°; hydrogen bond O13-H···O3 1.82 Å,3.36
4,C1-C2-O4-C5 -178°; C2-O4-C5-C6 -178°; O4-C5-C6-C7 176°; C5-C6-C7-F8 -52°; O4-C5-C11-O12 37°,4.82
5,C1-C2-O4-C5 179°; C2-O4-C5-C6 69°; O4-C5-C6-C7 55°; C5-C6-C7-F8 -71°; O4-C5-C11-O12 -25°,4.98

CC(=O)O[C@H](CC(F)(F)F)C(C)=O:

conformer,shape,ΔE (kJ/mol)
1,C1-C2-O4-C5 173°; C2-O4-C5-C6 -130°; O4-C5-C6-C7 78°; C5-C6-C7-F8 -60°; O4-C5-C11-C12 -36°,0.00
2,C1-C2-O4-C5 -177°; C2-O4-C5-C6 -179°; O4-C5-C6-C7 75°; C5-C6-C7-F8 -63°; O4-C5-C11-C12 -148°,2.12
3,C1-C2-O4-C5 -178°; C2-O4-C5-C6 -179°; O4-C5-C6-C7 172°; C5-C6-C7-F8 65°; O4-C5-C11-C12 -135°,2.30
4,C1-C2-O4-C5 179°; C2-O4-C5-C6 -149°; O4-C5-C6-C7 -53°; C5-C6-C7-F8 -44°; O4-C5-C11-C12 -7°,3.92
5,C1-C2-O4-C5 -171°; C2-O4-C5-C6 -164°; O4-C5-C6-C7 -70°; C5-C6-C7-F8 60°; O4-C5-C11-C12 -171°,9.27

CC(=O)O[C@H](CC(F)(F)F)[C@H]1CO1:

conformer,shape,ΔE (kJ/mol)
1,C1-C2-O4-C5 -177°; C2-O4-C5-C6 -84°; O4-C5-C6-C7 178°; C5-C6-C7-F8 -50°; O4-C5-C11-C12 -144°,0.00
2,C1-C2-O4-C5 180°; C2-O4-C5-C6 -76°; O4-C5-C6-C7 -55°; C5-C6-C7-F8 -175°; O4-C5-C11-C12 -151°,3.13
3,C1-C2-O4-C5 -180°; C2-O4-C5-C6 -156°; O4-C5-C6-C7 168°; C5-C6-C7-F8 64°; O4-C5-C11-C12 -5°,3.28
4,C1-C2-O4-C5 -180°; C2-O4-C5-C6 -82°; O4-C5-C6-C7 172°; C5-C6-C7-F8 67°; O4-C5-C11-C12 -12°,3.53
5,C1-C2-O4-C5 179°; C2-O4-C5-C6 -115°; O4-C5-C6-C7 74°; C5-C6-C7-F8 178°; O4-C5-C11-C12 -145°,3.92

CC(=O)O[C@H](CC(F)(F)F)[C@@H]1CO1:

conformer,shape,ΔE (kJ/mol)
1,C1-C2-O4-C5 178°; C2-O4-C5-C6 -152°; O4-C5-C6-C7 72°; C5-C6-C7-F8 176°; O4-C5-C11-C12 -102°,0.00
2,C1-C2-O4-C5 177°; C2-O4-C5-C6 -74°; O4-C5-C6-C7 -45°; C5-C6-C7-F8 70°; O4-C5-C11-C12 -102°,4.43
3,C1-C2-O4-C5 -179°; C2-O4-C5-C6 -79°; O4-C5-C6-C7 -61°; C5-C6-C7-F8 61°; O4-C5-C11-C12 16°,6.99
4,C1-C2-O4-C5 -180°; C2-O4-C5-C6 -146°; O4-C5-C6-C7 175°; C5-C6-C7-F8 69°; O4-C5-C11-C12 -88°,8.95
5,C1-C2-O4-C5 -179°; C2-O4-C5-C6 -83°; O4-C5-C6-C7 -180°; C5-C6-C7-F8 -173°; O4-C5-C11-C12 -83°,10.12